Computed geometry (gas phase, Å, at the energy minimum):

18
C6H9NO2
C 0.37 1.39 0.89
N 1.83 0.67 -2.49
C -0.25 0.07 -1.01
H -1.67 1.04 0.25
H -1.03 -0.36 -1.64
C 0.76 -0.07 1.21
H 1.84 -0.20 1.28
C -0.71 1.28 -0.19
H -0.81 2.18 -0.79
H 0.32 -0.42 2.15
H 0.87 -1.69 -0.31
C 0.89 0.41 -1.86
H -1.35 -3.26 -0.07
H 0.02 1.92 1.77
H 1.23 1.92 0.50
O -1.54 -2.38 -0.42
C 0.19 -0.93 0.07
O -0.95 -1.57 0.63
SMILES: N#C[C@@H]1CCC[C@H]1OO

20
C11H7NO
C -0.94 -1.37 -1.10
C 2.77 -1.10 -1.06
C -1.77 0.31 0.35
H 0.03 2.47 2.07
N 3.01 -0.07 -0.21
C -2.05 1.96 1.74
H -3.04 -1.06 -0.74
C 1.52 -1.56 -1.38
C 1.96 0.51 0.33
H 1.40 -2.39 -2.06
C -2.03 -0.75 -0.53
C 0.62 0.13 0.08
C -0.51 0.77 0.67
H -1.08 -2.19 -1.78
C 0.39 -0.94 -0.81
H 3.65 -1.56 -1.49
O -2.72 1.03 1.00
C -0.71 1.85 1.59
H -2.66 2.62 2.32
H 2.16 1.34 1.01
SMILES: c1cc2ccc3occc3c2cn1

14
C4H7BrO2
H -0.15 -1.76 2.45
O -0.39 0.04 1.61
H -0.74 1.76 0.65
H 1.66 1.05 0.10
C -0.50 0.73 0.38
H 1.58 1.16 -2.40
Br -2.21 -2.03 1.08
H -0.22 0.81 -2.37
H -1.32 0.32 -0.21
O 0.99 -0.48 -1.20
C 0.73 0.75 -1.87
C 0.77 0.69 -0.41
C -0.40 -1.33 1.49
H 0.21 -1.71 0.68
SMILES: BrCOC[C@@H]1CO1

12
C4H5F2N
H -1.39 0.86 -0.04
F 0.67 -0.48 2.06
H 0.12 1.52 0.57
H -0.15 -1.07 -1.05
N 0.07 2.16 -2.51
H 0.54 -2.19 1.06
C -0.32 0.93 -0.23
C 0.11 -1.19 1.04
C -0.11 1.63 -1.50
C 0.30 -0.47 -0.26
F -1.22 -1.30 1.32
H 1.37 -0.40 -0.46
SMILES: N#CCCC(F)F

22
C8H5ClN6OS
H 2.75 -1.02 0.56
N 1.83 5.80 -0.15
N -3.47 -2.69 -0.47
H -4.21 -3.11 -1.01
H -1.89 -1.42 2.05
C -1.56 -1.90 -0.11
C 2.18 2.03 -0.22
C -2.25 -1.80 1.12
Cl 2.38 -1.32 -1.74
N -0.26 -1.52 -0.43
C 0.63 -1.02 0.44
N 3.29 4.15 -0.57
C 2.01 -0.62 -0.13
H 0.03 -1.68 -1.38
N -2.30 -2.44 -1.07
S 0.90 4.44 0.14
C 2.22 3.44 -0.25
O 0.44 -0.82 1.63
N 3.02 5.47 -0.50
C 2.11 0.83 -0.18
H -4.36 -2.47 1.44
C -3.49 -2.33 0.83
SMILES: O=C(Nc1cc[nH]n1)[C@@H](Cl)C#Cc1nnns1